Computed bonds broken and formed (isolated molecules, 298.15 K, bond dissociation enthalpies in kJ/mol, from a machine-learned potential, ±2 kJ/mol):

CC(C)c1cc(C=O)n[nH]1 + chlorine, ClCl -> hydrogen chloride, Cl + CC(CCl)c1cc(C=O)n[nH]1: ΔH -122.0 kJ/mol
  broken: H-C in CC(C)c1cc(C=O)n[nH]1 424.8, Cl-Cl in chlorine, ClCl 242.0
  formed: H-Cl in hydrogen chloride, Cl 431.1, C-Cl in CC(CCl)c1cc(C=O)n[nH]1 357.7